**Calculated bond strengths of C=CC(=C)[SiH3] (isolated molecules, 298.15 K, ±0.4 kcal/mol)**

| bond | radicals formed | bond dissociation enthalpy (kcal/mol) |
| --- | --- | --- |
| C-H | [CH]=CC(=C)[SiH3] + [H] | 111.0 |
| C-H | [CH]=C([SiH3])C=C + [H] | 108.9 |
| C-C | [CH]=C + C=[C][SiH3] | 106.9 |
| C-H | C=[C]C(=C)[SiH3] + [H] | 100.0 |
| Si-H | C=CC(=C)[SiH2] + [H] | 91.0 |
| C-Si | C=[C]C=C + [SiH3] | 86.6 |